Distorted molecules: calculated positions (Å) and forces (eV/Å, ±0.009); atoms in the order of the SMILES, hydrogens last

NC(=O)[C@@H]1COC(=O)[C@@H]1c1ccc(Cl)cc1

Energy above the relaxed shape: 0.584 eV

Positions:
N1 1.026 -2.138 0.374
C2 1.412 -1.020 1.072
O3 1.287 -0.885 2.229
C4 1.872 0.133 0.105
C5 2.733 1.094 0.899
O6 1.912 2.099 1.481
C7 0.730 2.141 0.870
O8 -0.178 2.836 1.199
C9 0.706 1.040 -0.216
C10 -0.638 0.437 -0.472
C11 -1.010 0.041 -1.802
C12 -2.195 -0.565 -2.022
C13 -3.054 -0.879 -0.957
Cl14 -4.567 -1.720 -1.207
C15 -2.728 -0.491 0.353
C16 -1.494 0.138 0.612
H17 0.900 -2.125 -0.626
H18 0.580 -2.844 0.892
H19 2.332 -0.292 -0.766
H20 3.291 0.617 1.761
H21 3.509 1.517 0.239
H22 0.980 1.677 -1.158
H23 -0.422 0.295 -2.637
H24 -2.495 -0.887 -3.013
H25 -3.384 -0.733 1.166
H26 -1.238 0.437 1.601

Forces:
N1 0.824 0.726 -0.204
C2 -0.499 0.103 -4.764
O3 0.043 0.264 3.368
C4 -0.521 -0.626 1.986
C5 2.378 -0.616 0.800
O6 0.539 0.319 -0.140
C7 -0.684 -1.575 -0.046
O8 -0.057 0.571 -0.026
C9 -0.235 2.255 -2.106
C10 -0.544 -0.761 -0.252
C11 0.667 1.131 2.501
C12 -2.053 -1.504 -0.208
C13 0.202 0.455 0.846
Cl14 0.503 0.266 -0.141
C15 0.709 -0.164 -0.610
C16 -0.458 -0.095 -1.934
H17 0.067 0.068 0.277
H18 -0.577 -0.831 0.481
H19 0.381 -0.007 -0.353
H20 -0.822 0.362 -1.009
H21 -0.424 0.343 0.247
H22 -0.288 -1.181 1.291
H23 0.891 0.267 -0.707
H24 0.076 0.162 0.019
H25 -0.261 -0.024 0.165
H26 0.143 0.094 0.515

CN(C)c1ncccc1[N+](=O)[O-]

Energy above the relaxed shape: 0.319 eV

Positions:
C1 1.669 1.887 0.316
N2 1.126 0.537 0.375
C3 1.730 -0.337 1.338
C4 -0.078 0.291 -0.210
N5 -0.777 1.376 -0.578
C6 -2.033 1.232 -0.950
C7 -2.711 0.006 -0.997
C8 -1.924 -1.160 -0.670
C9 -0.613 -1.006 -0.321
N10 0.174 -2.241 -0.287
O11 1.295 -2.166 -0.688
O12 -0.354 -3.254 0.154
H13 2.808 1.840 0.439
H14 1.425 2.365 -0.621
H15 1.213 2.494 1.113
H16 1.007 -1.074 1.766
H17 2.591 -0.919 0.923
H18 2.136 0.222 2.170
H19 -2.532 2.106 -1.270
H20 -3.717 -0.133 -1.290
H21 -2.370 -2.168 -0.784

Forces:
C1 1.115 -0.004 0.640
N2 0.164 0.315 -0.411
C3 0.478 -1.601 0.091
C4 0.792 0.444 0.788
N5 0.357 -0.201 0.175
C6 -0.675 -1.532 -0.366
C7 2.387 -1.335 0.946
C8 -2.219 0.877 -0.891
C9 -0.398 -0.538 -0.243
N10 -1.384 0.489 1.026
O11 2.007 -0.105 -0.864
O12 -0.193 -0.092 -0.078
H13 -1.704 0.026 -0.106
H14 0.021 -0.079 -0.195
H15 0.379 -0.021 -0.132
H16 0.432 0.642 -0.437
H17 -0.725 0.363 0.133
H18 -0.128 0.422 0.174
H19 -0.425 0.921 -0.215
H20 -0.780 0.222 -0.233
H21 0.498 0.787 0.199